Computed acidities (isolated molecules, 298.15 K, ±2 kJ/mol):

NC(=O)c1csc(C=O)n1:

ion formed: atom | deprotonation enthalpy (kJ/mol)
- [NH-]C(=O)c1csc(C=O)n1: N | 1474.6

NC(=O)c1csc(Cc2ccccc2)n1:

- [NH-]C(=O)c1csc(Cc2ccccc2)n1: N | 1502.4

NC(=O)c1csc(Cl)n1:

- [NH-]C(=O)c1csc(Cl)n1: N | 1488.5

NC(=O)c1csc([N+](=O)[O-])n1:

- [NH-]C(=O)c1csc([N+](=O)[O-])n1: N | 1462.0

NC(=O)c1cscn1:

- [NH-]C(=O)c1cscn1: N | 1506.1

NC(=O)c1nc(Br)cs1:

- [NH-]C(=O)c1nc(Br)cs1: N | 1461.1